Geometry of O=[N+]([O-])/C=C/C=C/C=C/CCO, C8H11NO3 (calculated, isolated molecules, Å, at the energy minimum)

Rotational constants (GHz): 3.669, 0.211, 0.209

23
C8H11NO3
O -0.71 -4.91 2.49
N -0.90 -4.06 3.35
O -1.24 -4.29 4.51
C -0.72 -2.66 3.02
C -0.32 -2.30 1.80
C -0.13 -0.92 1.41
C 0.29 -0.57 0.18
C 0.50 0.79 -0.25
C 0.92 1.13 -1.47
C 1.11 2.53 -1.95
C 0.01 2.92 -2.95
O -1.27 2.93 -2.35
H -0.93 -2.01 3.85
H -0.15 -3.08 1.07
H -0.32 -0.15 2.15
H 0.48 -1.36 -0.55
H 0.30 1.57 0.48
H 1.11 0.33 -2.19
H 2.08 2.64 -2.44
H 1.07 3.22 -1.11
H 0.04 2.24 -3.81
H 0.19 3.93 -3.31
H -1.41 2.07 -1.94